Isomers (calculated, isolated molecules, 298.15 K)

C11H14O2 (±0.01 eV):

isomer: enthalpy above the lowest of these (eV)
O=C(O)[C@H]1C=C[C@H](C2CCC2)C=C1: 0.002
O=C(O)[C@H]1C=C[C@@H](C2CCC2)C=C1: 0.000

C7H15NOSi (±0.009 eV):

C=C[C@@H](CCO)N/C=C\[SiH3]: 0.056
C=C[C@@H](CCO)N/C=C/[SiH3]: 0.000

C14H24N2O4S2 (±0.014 eV):

COC(=O)[C@H]1CC[C@H](S(=O)(=O)N[C@@H]2NC[C@@H]3SCC[C@H]23)CC1: 0.000
COC(=O)[C@H]1CC[C@H](S(=O)(=O)N[C@@H]2NC[C@@H]3SCC[C@@H]23)CC1: 0.484
COC(=O)[C@H]1CC[C@@H](S(=O)(=O)N[C@@H]2NC[C@@H]3SCC[C@@H]23)CC1: 0.370

C4HF3N2O3 (±0.02 eV):

O=[N+]([O-])c1cc(C(F)(F)F)no1: 3.593
O=C(c1noc(O)n1)C(F)(F)F: 0.448
O=[N+]([O-])c1cc(C(F)(F)F)on1: 3.569
O=C(O)c1noc(C(F)(F)F)n1: 0.000
O=[N+]([O-])c1nc(C(F)(F)F)co1: 2.550
O=[N+]([O-])c1coc(C(F)(F)F)n1: 2.483
O=C(OC(F)(F)F)c1conn1: 0.483